Relaxed molecules, calculated positions (Å). Atoms in the order of the SMILES, hydrogens last

N#CCCOC(=O)/C=C/C(=O)O

Double bonds: C6=O7, C8=C9, C10=O11
Triple bond: N1#C2

N1: at (4.033, -0.639, -0.937)
C2: at (3.482, -0.334, 0.032)
C3: at (2.779, 0.034, 1.259)
C4: at (1.674, -0.955, 1.602)
O5: at (0.701, -1.036, 0.556)
C6: at (-0.186, -0.025, 0.521)
O7: at (-0.182, 0.901, 1.293)
C8: at (-1.149, -0.218, -0.587)
C9: at (-2.138, 0.656, -0.770)
C10: at (-3.105, 0.460, -1.876)
O11: at (-3.085, -0.443, -2.669)
O12: at (-4.033, 1.435, -1.888)
H13: at (2.360, 1.032, 1.150)
H14: at (3.496, 0.061, 2.079)
H15: at (2.067, -1.963, 1.693)
H16: at (1.191, -0.651, 2.527)
H17: at (-1.032, -1.077, -1.232)
H18: at (-2.255, 1.515, -0.124)
H19: at (-4.621, 1.243, -2.629)

O=C(O)[SiH2]CC1CCC1

Double bond: O1=C2

O1: at (1.520, 1.911, -1.757)
C2: at (0.426, 1.694, -2.224)
O3: at (-0.246, 2.635, -2.927)
Si4: at (-0.492, 0.019, -2.075)
C5: at (0.378, -0.974, -0.765)
C6: at (0.333, -0.317, 0.606)
C7: at (0.822, -1.112, 1.840)
C8: at (-0.307, -0.445, 2.654)
C9: at (-1.031, -0.160, 1.321)
H10: at (0.324, 3.417, -2.958)
H11: at (-1.900, 0.300, -1.736)
H12: at (-0.427, -0.611, -3.408)
H13: at (1.414, -1.120, -1.082)
H14: at (-0.081, -1.966, -0.715)
H15: at (0.843, 0.646, 0.575)
H16: at (0.629, -2.177, 1.704)
H17: at (1.850, -0.972, 2.163)
H18: at (0.037, 0.478, 3.119)
H19: at (-0.826, -1.046, 3.397)
H20: at (-1.569, 0.780, 1.212)
H21: at (-1.697, -0.984, 1.055)

CO[C@H](C=O)Cc1cccs1

Double bond: C4=O5
Aromatic bonds: C7:C8, C7:S11, C8:C9, C9:C10, C10:S11

C1: at (-0.499, -2.601, 0.910)
O2: at (-1.066, -1.325, 0.686)
C3: at (-0.320, -0.288, 1.281)
C4: at (-0.735, -0.112, 2.733)
O5: at (-0.278, 0.738, 3.454)
C6: at (-0.576, 0.991, 0.496)
C7: at (0.062, 0.984, -0.858)
C8: at (0.925, 1.917, -1.362)
C9: at (1.352, 1.629, -2.687)
C10: at (0.801, 0.477, -3.166)
S11: at (-0.229, -0.261, -2.014)
H12: at (-0.399, -2.816, 1.978)
H13: at (0.487, -2.671, 0.441)
H14: at (-1.165, -3.331, 0.461)
H15: at (0.753, -0.517, 1.257)
H16: at (-1.515, -0.815, 3.081)
H17: at (-0.175, 1.830, 1.065)
H18: at (-1.657, 1.125, 0.419)
H19: at (1.240, 2.783, -0.797)
H20: at (2.036, 2.245, -3.250)
H21: at (0.954, 0.018, -4.128)

C[C@H]1C=C1[S@@](C)=O

Double bonds: C3=C4, S5=O7

C1: at (-0.580, 1.283, -1.894)
C2: at (0.218, 1.088, -0.628)
C3: at (-0.348, 1.468, 0.715)
C4: at (-0.271, 0.193, 0.484)
S5: at (-0.743, -1.414, 0.981)
C6: at (0.933, -2.073, 1.000)
O7: at (-1.208, -1.363, 2.379)
H8: at (-0.410, 2.279, -2.307)
H9: at (-1.645, 1.173, -1.695)
H10: at (-0.296, 0.557, -2.656)
H11: at (1.295, 1.162, -0.760)
H12: at (-0.671, 2.265, 1.357)
H13: at (1.369, -1.969, 0.008)
H14: at (1.506, -1.527, 1.745)
H15: at (0.850, -3.122, 1.272)